Reaction energies (calculated, isolated molecules, 298.15 K, machine-learned potential, ±0.6 kcal/mol)

| reaction | heat of reaction (kcal/mol) | Gibbs energy of reaction (kcal/mol) | log10 K |
| --- | --- | --- | --- |
| O=C(O)n1nnnc1Br + hydrogen chloride (Cl) ⇌ O=C(O)n1nnnc1Cl + hydrogen bromide (Br) | 1.1 | 1.1 | -0.8 |
| O=C(O)n1nnnc1Br + methylamine (CN) ⇌ CNC(=O)n1nnnc1Br + water (O) | -13.3 | -12.9 | 9.5 |